A relaxed molecule, calculated positions (Å). Atoms in the order of the SMILES, hydrogens last

atom x y z
O1 1.41 1.21 1.09
C2 0.62 0.41 1.54
C3 -0.73 0.79 2.10
C4 -1.10 2.19 1.69
Cl5 -2.75 2.58 2.25
C6 0.99 -1.08 1.59
O7 0.43 -1.80 2.39
C8 2.01 -1.57 0.59
C9 1.27 -2.08 -0.66
C10 0.37 -1.03 -1.25
C11 -0.99 -1.02 -0.96
C12 -1.81 0.01 -1.43
C13 -1.27 1.03 -2.20
C14 0.09 1.02 -2.50
C15 0.90 0.00 -2.03
H16 -0.69 0.68 3.19
H17 -1.46 0.07 1.75
H18 -0.43 2.93 2.13
H19 -1.09 2.30 0.61
H20 2.68 -0.75 0.33
H21 2.58 -2.38 1.05
H22 2.02 -2.40 -1.39
H23 0.69 -2.96 -0.39
H24 -1.41 -1.81 -0.36
H25 -2.86 0.00 -1.19
H26 -1.91 1.82 -2.57
H27 0.51 1.81 -3.11
H28 1.96 0.01 -2.26

SMILES: O=C(CCCl)C(=O)CCc1ccccc1